Bonds broken and formed, computed (isolated molecules, 298.15 K, bond dissociation enthalpies in kcal/mol, ±0.5 kcal/mol)

C#CCCOC(=O)CCC(C)=O + [H][H] -> CC(=O)CCC=O + C#CCCO: ΔH 8.5 kcal/mol
  broken: C-O in C#CCCOC(=O)CCC(C)=O 100.6, H-H in [H][H] 104.1
  formed: C-H in CC(=O)CCC=O 90.3, O-H in C#CCCO 105.9